Bond lengths and angles, computed (isolated molecules, atoms numbered as in the SMILES, hydrogens last)

**C=C[C@H]1COC(=O)[C@@H]1CCl**

bond	length (Å)
C1=C2	1.332
C2-C3	1.491
C3-C4	1.529
C4-O5	1.437
O5-C6	1.353
C6=O7	1.194
C6-C8	1.520
C8-C9	1.511
C9-Cl10	1.785
C8-C3	1.527

angle	value (degrees)
C1-C2-C3	123.9
C2-C3-C4	114.2
C2-C3-C8	114.3
C4-C3-C8	100.5
C3-C4-O5	105.9
C4-O5-C6	110.1
O5-C6-O7	123.2
O5-C6-C8	109.2
O7-C6-C8	127.6
C6-C8-C9	113.1
C6-C8-C3	103.2
C9-C8-C3	117.6
C8-C9-Cl10	112.1

**CC(C)(C)C/N=C/Cc1ccccc1**

bond	length (Å)
C1-C2	1.526
C2-C3	1.526
C2-C4	1.526
C2-C5	1.534
C5-N6	1.451
N6=C7	1.267
C7-C8	1.500
C8-C9	1.509
C9:C10	1.396
C10:C11	1.389
C11:C12	1.392
C12:C13	1.389
C13:C14	1.392
C14:C9	1.393

angle	value (degrees)
C1-C2-C3	109.6
C1-C2-C4	109.9
C1-C2-C5	109.8
C3-C2-C4	109.6
C3-C2-C5	107.7
C4-C2-C5	110.2
C2-C5-N6	112.1
C5-N6-C7	117.2
N6-C7-C8	121.9
C7-C8-C9	110.3
C8-C9-C10	119.8
C8-C9-C14	121.3
C10-C9-C14	118.8
C9-C10-C11	120.6

**CCC1=C[C@H]1Cc1ccccc1**

bond	length (Å)
C1-C2	1.526
C2-C3	1.478
C3=C4	1.298
C4-C5	1.505
C5-C6	1.521
C6-C7	1.505
C7:C8	1.395
C8:C9	1.391
C9:C10	1.391
C10:C11	1.391
C11:C12	1.390
C5-C3	1.502
C12:C7	1.395

angle	value (degrees)
C1-C2-C3	111.4
C2-C3-C4	153.1
C2-C3-C5	142.3
C4-C3-C5	64.5
C3-C4-C5	64.3
C4-C5-C6	122.4
C4-C5-C3	51.1
C6-C5-C3	120.7
C5-C6-C7	110.7
C6-C7-C8	120.9
C6-C7-C12	120.6
C8-C7-C12	118.4
C7-C8-C9	120.9
C8-C9-C10	120.1